Tautomeric equilibria (computed, gas phase, 298.15 K, ±1.5 kJ/mol)

| tautomer A | tautomer B | ΔH (A to B) (kJ/mol) | ΔG (A to B) (kJ/mol) | B at equilibrium (%) |
| --- | --- | --- | --- | --- |
| CP(C)C(O)=CC1CC1 | CP(C)C(=O)CC1CC1 | -30 | -33 | >99 |
| C=CC1=NNC(=S)C1 | C=Cc1cc(S)n[nH]1 | -21 | -24 | >99 |
| C=CC1=NN=C(S)C1 | C=Cc1cc(S)n[nH]1 | -62 | -65 | >99 |
| CC=C1CC(=S)N=N1 | C=Cc1cc(S)n[nH]1 | -95 | -96 | >99 |
| C=Cc1cc(S)[nH]n1 | C=Cc1cc(S)n[nH]1 | 3 | 1 | 36 |
| OCOC(O)=CBr | O=C(CBr)OCO | -112 | -112 | >99 |